# Calculated geometry and vibrations of CN(C)[C@@H]1CC[C@H](CC(=O)O)CC1, C10H19NO2 (gas phase, Å, at the energy minimum)

Frequencies (harmonic, cm-1): 33, 44, 46, 79, 150, 187, 202, 228, 251, 289, 320, 355, 357, 408, 433, 455, 474, 480, 516, 529, 622, 650, 666, 798, 812, 843, 891, 901, 919, 954, 960, 1008, 1014, 1064, 1067, 1090, 1097, 1115, 1128, 1143, 1152, 1174, 1190, 1197, 1231, 1270, 1272, 1290, 1296, 1306, 1331, 1343, 1364, 1379, 1385, 1390, 1398, 1414, 1438, 1441, 1465, 1473, 1489, 1493, 1502, 1502, 1508, 1510, 1516, 1527, 1816, 2868, 2930, 2937, 3022, 3028, 3034, 3035, 3042, 3062, 3068, 3086, 3091, 3093, 3100, 3102, 3106, 3143, 3146, 3771
Zero-point energy: 755 kJ/mol
Entropy at 298.15 K (vibrations below 60 cm^-1 counted as 60): 481.6 J/(mol K)
Rotational constants (GHz): 1.641, 0.371, 0.356

32
CN(C)[C@@H]1CC[C@H](CC(=O)O)CC1 C10H19NO2
O 4.254 -0.623 -0.578
H -1.801 -1.636 0.483
H 2.071 -1.781 -1.291
H 0.563 1.319 0.438
H -1.624 0.080 -1.274
C 1.453 -1.181 -0.621
H 1.775 -0.300 1.358
H -3.097 2.906 0.474
C -3.331 0.421 0.763
C 0.163 1.013 -0.533
H 5.171 -0.061 1.411
H 0.783 -0.038 -2.299
C 0.126 -1.901 -0.397
C -2.344 2.381 -0.110
H -1.455 3.004 -0.137
C 2.229 -1.024 0.682
O 4.254 -0.269 1.631
H -0.520 -0.866 1.399
H 0.291 -2.849 0.119
C -1.157 0.282 -0.289
N -2.067 1.099 0.521
C 3.662 -0.623 0.469
H -4.001 1.100 1.285
H -0.007 1.925 -1.102
C -0.881 -1.061 0.385
H -0.302 -2.145 -1.373
H 2.251 -1.970 1.231
H 2.103 0.716 -1.432
C 1.174 0.161 -1.297
H -2.724 2.268 -1.138
H -3.823 0.106 -0.172
H -3.192 -0.453 1.392